Deprotonation enthalpies (calculated, isolated molecules, 298.15 K, from a machine-learned potential, ±0.02 eV)

**O=C1NCC1Br**

ion formed: atom; deprotonation enthalpy (eV)
O=C1[N-]CC1Br: N; 15.047
O=C1NC[C-]1Br: C; 15.764

**O=C1NCC1C(F)F**

O=C1[N-]CC1C(F)F: N; 15.194
O=C1NC[C-]1C(F)F: C; 15.572

**O=C1NCC1C1CO1**

O=C1[N-]CC1C1CO1: N; 15.379
O=C1NC[C-]1C1CO1: C; 15.879

**O=C1NCC1CCl**

O=C1[N-]CC1CCl: N; 15.240

**O=C1NCC1CO**

O=C1[N-]CC1CO: N; 15.241
O=C1NC[C-]1CO: C; 15.960
O=C1NCC1C[O-]: O; 15.972

**O=C1NCC1S**

O=C1NCC1[S-]: S; 14.916
O=C1[N-]CC1S: N; 15.211
O=C1NC[C-]1S: C; 15.691

**O=C1NCC1[N+](=O)[O-]**

O=C1NC[C-]1[N+](=O)[O-]: C; 14.695
O=C1[N-]CC1[N+](=O)[O-]: N; 14.761

**O=C1NCC1[SiH3]**

O=C1[N-]CC1[SiH3]: N; 15.364
O=C1NC[C-]1[SiH3]: C; 15.648

**C#CC1CCC(=O)N1**

C#CC1CCC(=O)[N-]1: N; 15.462
[C-]#CC1CCC(=O)N1: C; 15.949
C#CC1C[CH-]C(=O)N1: C; 16.100

**C#CCC1CCC(=O)N1**

C#CCC1CCC(=O)[N-]1: N; 15.477
[C-]#CCC1CCC(=O)N1: C; 16.049
C#CCC1C[CH-]C(=O)N1: C; 16.191

**C=CC1CCC(=O)N1**

C=CC1CCC(=O)[N-]1: N; 15.595
C=CC1C[CH-]C(=O)N1: C; 16.227

**CC(C)C1CCC(=O)N1**

CC(C)C1CCC(=O)[N-]1: N; 15.612
CC(C)C1C[CH-]C(=O)N1: C; 16.279